**Computed heats of reaction (gas phase, 298.15 K, machine-learned potential, ±0.6 kcal/mol)**

reaction,type,reaction enthalpy (kcal/mol),Gibbs energy of reaction (kcal/mol)
FC(F)(F)n1cnnc1 + nitric acid (O[N+](=O)[O-]) -> O=[N+]([O-])c1nncn1C(F)(F)F + water (O),nitration of the aromatic ring with nitric acid,-15.2,-13.3
FC(F)(F)n1cnnc1 + chlorine (ClCl) -> FC(F)(F)n1cnnc1Cl + hydrogen chloride (Cl),chlorination of the aromatic ring,-23.9,-23.2
FC(F)(F)n1cnnn1 + chlorine (ClCl) -> FC(F)(F)n1nnnc1Cl + hydrogen chloride (Cl),chlorination of the aromatic ring,-21.9,-21.2
FC(F)(F)n1cnnn1 + nitric acid (O[N+](=O)[O-]) -> O=[N+]([O-])c1nnnn1C(F)(F)F + water (O),nitration of the aromatic ring with nitric acid,-10.9,-9.2
FC(F)(F)n1ncnn1 + chlorine (ClCl) -> FC(F)(F)n1nnc(Cl)n1 + hydrogen chloride (Cl),chlorination of the aromatic ring,-24.1,-23.6
FC(F)(F)n1ncnn1 + nitric acid (O[N+](=O)[O-]) -> O=[N+]([O-])c1nnn(C(F)(F)F)n1 + water (O),nitration of the aromatic ring with nitric acid,-15.5,-14.3
FC(F)(S)c1nnno1 + methane (C) -> Cc1nnno1 + FC(F)S,exchange of groups with methane,-7.7,-10.3
FC(F)C1(Cl)CC1 + hydrogen ([H][H]) -> CCC(Cl)C(F)F,opening of the three-membered ring with hydrogen,-37.8,-30.1
FC(F)C1(Cl)CC1 -> FC(F)=C1CC1 + hydrogen chloride (Cl),loss of hydrogen chloride,29.4,18.6
FC(F)C1(Cl)CC1 + chlorine (ClCl) -> FC(F)C1(Cl)CC1Cl + hydrogen chloride (Cl),chlorination of a saturated carbon,-24.8,-24.3
FC(F)C1(Cl)CC1 + hydrogen ([H][H]) -> CC(C)(Cl)C(F)F,opening of the three-membered ring with hydrogen,-41.6,-33.5
FC(F)C12CCC1SC2 + hydrogen ([H][H]) -> CCC1SCC1C(F)F,opening of the four-membered ring with hydrogen,-34.4,-27.2
FC(F)C12CCC1SC2 + hydrogen ([H][H]) -> CCC1(C(F)F)CSC1,opening of the four-membered ring with hydrogen,-32.6,-25.3
FC(F)C12CCC1SC2 + methane (C) -> CC12CCC1SC2 + FCF,exchange of groups with methane,7.7,6.1
FC(F)C12CCC1SC2 + chlorine (ClCl) -> FC(F)C12CCC1SC2Cl + hydrogen chloride (Cl),chlorination of a saturated carbon,-30.0,-29.3
FC(F)C1CC(S)CN1 + chlorine (ClCl) -> FC(F)C1NCC(S)C1Cl + hydrogen chloride (Cl),chlorination of a saturated carbon,-29.0,-28.1
FC(F)C1CC(S)CN1 + methane (C) -> CC1CC(S)CN1 + FCF,exchange of groups with methane,8.7,6.9
FC(F)C1CC(S)CN1 + chlorine (ClCl) -> FC(F)C1(Cl)CC(S)CN1 + hydrogen chloride (Cl),chlorination of a saturated carbon,-32.3,-31.9